## Tautomeric equilibria, computed (gas phase, 298.15 K, ±3 kJ/mol)

tautomer A: tautomer B, ΔH (A to B) (kJ/mol), ΔG (A to B) (kJ/mol)
- CC(=O)Nc1cc(NC(C)=O)nc(NC(C)=O)n1: C=C(O)Nc1cc(N=C(C)O)[nH]c(=NC(C)=O)n1, 166, 173
- CC(=O)Nc1cc(NC(C)=O)nc(NC(C)=O)n1: C=C(O)Nc1cc(NC(C)=O)nc(NC(C)=O)n1, 81, 83
- CC(=O)Nc1cc(NC(C)=O)nc(NC(C)=O)n1: C=C(O)Nc1cc(NC(C)=O)[nH]c(=NC(C)=O)n1, 148, 155
- CC(=O)Nc1cc(NC(C)=O)nc(NC(C)=O)n1: C=C(O)Nc1cc(=NC(C)=O)[nH]c(NC(C)=O)n1, 127, 130